**Acidities, calculated (gas phase, 298.15 K, machine-learned potential, ±0.6 kcal/mol)**

CC(C)CC(=O)OC(=O)Cc1ccc(N)cc1

| ion formed | atom | deprotonation enthalpy (kcal/mol) |
| --- | --- | --- |
| CC(C)CC(=O)OC(=O)[CH-]c1ccc(N)cc1 | C | 345.4 |
| CC(C)CC(=O)OC(=O)Cc1ccc([NH-])cc1 | N | 354.4 |
| CC(C)[CH-]C(=O)OC(=O)Cc1ccc(N)cc1 | C | 354.4 |

CCC(=O)OC(C)=O

| ion formed | atom | deprotonation enthalpy (kcal/mol) |
| --- | --- | --- |
| [CH2-]C(=O)OC(=O)CC | C | 353.9 |
| C[CH-]C(=O)OC(C)=O | C | 354.0 |

CCCC(=O)OC(=O)CC(=O)OC

| ion formed | atom | deprotonation enthalpy (kcal/mol) |
| --- | --- | --- |
| CCCC(=O)OC(=O)[CH-]C(=O)OC | C | 334.6 |
| CC[CH-]C(=O)OC(=O)CC(=O)OC | C | 349.9 |

CCCC(=O)OC(=O)CCc1ccccc1

| ion formed | atom | deprotonation enthalpy (kcal/mol) |
| --- | --- | --- |
| CCCC(=O)OC(=O)[CH-]Cc1ccccc1 | C | 350.1 |
| CC[CH-]C(=O)OC(=O)CCc1ccccc1 | C | 355.6 |

CCCC(=O)OC(=O)CN

| ion formed | atom | deprotonation enthalpy (kcal/mol) |
| --- | --- | --- |
| CC[CH-]C(=O)OC(=O)CN | C | 351.3 |
| CCCC(=O)OC(=O)[CH-]N | C | 356.9 |

CCCC(=O)OC(=O)COc1ccccc1

| ion formed | atom | deprotonation enthalpy (kcal/mol) |
| --- | --- | --- |
| CCCC(=O)OC(=O)[CH-]Oc1ccccc1 | C | 348.7 |
| CC[CH-]C(=O)OC(=O)COc1ccccc1 | C | 352.3 |

CCCC(=O)OC(C)=O

| ion formed | atom | deprotonation enthalpy (kcal/mol) |
| --- | --- | --- |
| CC[CH-]C(=O)OC(C)=O | C | 353.0 |
| [CH2-]C(=O)OC(=O)CCC | C | 353.5 |

CN(C)CC(=O)OC(=O)CC(C)(C)C

| ion formed | atom | deprotonation enthalpy (kcal/mol) |
| --- | --- | --- |
| CN(C)[CH-]C(=O)OC(=O)CC(C)(C)C | C | 355.0 |
| CN(C)CC(=O)OC(=O)[CH-]C(C)(C)C | C | 355.1 |